Enthalpies of isomers, computed (isolated molecules, 298.15 K, from a machine-learned potential, ±0.014 eV):

**C6H10O2**

isomer: ΔH relative to the lowest isomer listed (eV)
- CC[C@H]1COC(=O)C1: 0.000
- CC(=O)C[C@H](C)C=O: 0.498
- CC(=O)C/C=C(/C)O: 0.606
- CC(C)(C)C(=O)C=O: 0.776
- C=CCC(=O)CCO: 1.143
- C=CC(=O)CCCO: 1.154
- O=COCCC1CC1: 1.199
- CO[C@H]1CCC=C1O: 1.319
- CCC(=C=O)COC: 1.820
- CC#C[C@H](O)[C@H](C)O: 2.033
- C=CC[C@H]1O[C@@H]1CO: 2.252
- C=C(C)C1COOC1: 3.778

**C4H7FOS**

- CCC(=O)SCF: 0.000
- COC(=S)CCF: 0.569
- CSC/C(O)=C/F: 0.798
- CS[C@H](O)/C=C/F: 0.888

**C7H9BrO2**

- CC(=O)[C@H]1CC[C@H](Br)C1=O: 0.000
- CC(=O)[C@H]1CC[C@@H](Br)C1=O: 0.038

**C15H28ClN3O2**

- N[C@H]1C[C@H]2C[C@H](Cl)NC[C@@H]2CC[C@@H]2[C@@H](C[C@@H](O)NO)C[C@H]21: 0.000
- N[C@H]1C[C@H]2C[C@@H](Cl)NC[C@H]2CC[C@H]2[C@@H](C[C@H](O)NO)C[C@@H]21: 0.036
- N[C@H]1C[C@H]2C[C@@H](Cl)NC[C@H]2CC[C@H]2[C@H](C[C@@H](O)NO)C[C@@H]21: 0.150
- N[C@H]1C[C@H]2C[C@@H](Cl)NC[C@@H]2CC[C@H]2[C@H](C[C@H](O)NO)C[C@H]21: 0.403